Conformers (computed, isolated molecules, atoms numbered as in the SMILES, hydrogens last, ±0.1 kcal/mol):

**C(=N/c1ccccc1)/C1CC1**

{"conformer": "1", "shape": "C1-N2-C3-C4 105°; N2-C1-C9-C10 -147°", "relative_energy_kcal_per_mol": 0.00}
{"conformer": "2", "shape": "C1-N2-C3-C4 127°; N2-C1-C9-C10 -40°", "relative_energy_kcal_per_mol": 3.38}
{"conformer": "3", "shape": "C1-N2-C3-C4 91°; N2-C1-C9-C10 12°", "relative_energy_kcal_per_mol": 3.82}

**C(=N\c1ccccc1)/C1CC1**

{"conformer": "1", "shape": "C1-N2-C3-C4 136°; N2-C1-C9-C10 -147°", "relative_energy_kcal_per_mol": 0.00}
{"conformer": "2", "shape": "C1-N2-C3-C4 136°; N2-C1-C9-C10 31°", "relative_energy_kcal_per_mol": 0.14}

**C(=N/c1ccccc1)/[C@@H]1C[C@@H]2CSCN[C@@H]2CO1**

{"conformer": "1", "shape": "C1-N2-C3-C4 117°; N2-C1-C9-C10 -55°; C1 on C9 axial; C12 on C11 axial; N15 on C16 equatorial; C10 on C11 equatorial; C17 on C16 axial", "relative_energy_kcal_per_mol": 0.00}
{"conformer": "2", "shape": "C1-N2-C3-C4 -71°; N2-C1-C9-C10 -56°", "relative_energy_kcal_per_mol": 1.01}
{"conformer": "3", "shape": "C1-N2-C3-C4 -91°; N2-C1-C9-C10 -94°", "relative_energy_kcal_per_mol": 1.93}
{"conformer": "4", "shape": "C1-N2-C3-C4 -62°; N2-C1-C9-C10 -132°", "relative_energy_kcal_per_mol": 2.69}

**C(=N/c1ccccc1)/[C@@H]1C[C@H]2CSCN[C@H]2CO1**

{"conformer": "1", "shape": "C1-N2-C3-C4 105°; N2-C1-C9-C10 -82°", "relative_energy_kcal_per_mol": 0.00}
{"conformer": "2", "shape": "C1-N2-C3-C4 106°; N2-C1-C9-C10 -80°", "relative_energy_kcal_per_mol": 1.73}
{"conformer": "3", "shape": "C1-N2-C3-C4 102°; N2-C1-C9-C10 -85°", "relative_energy_kcal_per_mol": 1.74}
{"conformer": "4", "shape": "C1-N2-C3-C4 93°; N2-C1-C9-C10 -91°", "relative_energy_kcal_per_mol": 1.82}
{"conformer": "5", "shape": "C1-N2-C3-C4 -72°; N2-C1-C9-C10 -73°", "relative_energy_kcal_per_mol": 2.10}